Calculated positions (Å), a relaxed molecule. Atoms in the order of the SMILES, hydrogens last

**Cc1ccc(CC[C@H]([SiH3])Br)cc1**

atom x y z
C1 1.400 -1.279 -3.763
C2 1.256 -0.877 -2.323
C3 0.824 -1.788 -1.361
C4 0.718 -1.424 -0.022
C5 1.041 -0.134 0.395
C6 0.876 0.286 1.830
C7 -0.412 1.086 2.057
C8 -1.687 0.352 1.677
Si9 -3.250 1.377 1.871
Br10 -1.935 -1.242 2.806
C11 1.470 0.780 -0.568
C12 1.575 0.415 -1.904
H13 1.130 -0.460 -4.429
H14 0.766 -2.132 -3.997
H15 2.429 -1.561 -3.987
H16 0.567 -2.796 -1.661
H17 0.377 -2.147 0.707
H18 1.722 0.904 2.134
H19 0.869 -0.594 2.474
H20 -0.469 1.403 3.100
H21 -0.374 1.994 1.445
H22 -1.607 -0.053 0.668
H23 -3.130 2.574 1.010
H24 -3.373 1.799 3.278
H25 -4.426 0.589 1.466
H26 1.726 1.789 -0.269
H27 1.912 1.141 -2.633

Bonds of each atom but hydrogen, with their lengths:
C1: C2 1.502, H13 1.090, H14 1.088, H15 1.090
C2: C1 1.502, C3 1.394, C12 1.395
C3: C2 1.394, C4 1.392, H16 1.083
C4: C3 1.392, C5 1.394, H17 1.082
C5: C4 1.394, C6 1.504, C11 1.395
C6: C5 1.504, C7 1.533, H18 1.091, H19 1.090
C7: C6 1.533, C8 1.519, H20 1.092, H21 1.096
C8: C7 1.519, Si9 1.879, Br10 1.969, H22 1.090
Si9: C8 1.879, H23 1.479, H24 1.474, H25 1.472
Br10: C8 1.969
C11: C5 1.395, C12 1.389, H26 1.083
C12: C2 1.395, C11 1.389, H27 1.083

Aromatic bonds: C2:C3, C2:C12, C3:C4, C4:C5, C5:C11, C11:C12

C8 [C@H]: H22, Si9, Br10 anticlockwise seen from C7